**Calculated bond dissociation enthalpies of c1ccc(OC2CCO2)cc1 (gas phase, 298.15 K, from a machine-learned potential, ±2 kJ/mol)**

| bond | radicals formed | bond dissociation enthalpy (kJ/mol) |
| --- | --- | --- |
| C-O | [c]1ccccc1 + [O]C1CCO1 | 415 |
| C-O | [O]c1ccccc1 + [CH]1CCO1 | 303 |
| C-H | [c]1ccc(OC2CCO2)cc1 + [H] | 475 |
| C-H | [c]1cccc(OC2CCO2)c1 + [H] | 471 |
| C-H | [c]1ccccc1OC1CCO1 + [H] | 480 |
| C-H | c1ccc(O[C]2CCO2)cc1 + [H] | 406 |
| C-H | [CH]1COC1Oc1ccccc1 + [H] | 434 |
| C-H | [CH]1CC(Oc2ccccc2)O1 + [H] | 406 |